**Computed conformers (gas phase, atoms numbered as in the SMILES, hydrogens last, machine-learned potential, ±0.4 kJ/mol)**

O=C[C@H](/C=C\OC(F)(F)F)Cc1ccccc1

conformer: shape | energy above the lowest (kJ/mol)
1: O1-C2-C3-C4 13°; C2-C3-C4-C5 157°; C4-C5-O6-C7 -171°; C5-O6-C7-F8 180°; C2-C3-C11-C12 -61° | 0.0
2: O1-C2-C3-C4 2°; C2-C3-C4-C5 156°; C4-C5-O6-C7 -170°; C5-O6-C7-F8 180°; C2-C3-C11-C12 68° | 0.5
3: O1-C2-C3-C4 0°; C2-C3-C4-C5 159°; C4-C5-O6-C7 153°; C5-O6-C7-F8 58°; C2-C3-C11-C12 68° | 0.7
4: O1-C2-C3-C4 -165°; C2-C3-C4-C5 126°; C4-C5-O6-C7 -175°; C5-O6-C7-F8 -60°; C2-C3-C11-C12 63° | 4.5

C1CCC(/N=N/[C@H]2CS[C@H]3CCSC[C@H]3C2)C1

1: C3-C4-N5-N6 -128°; N5-N6-C7-C8 20°; N6 on C7 axial; C11 on C10 equatorial; C14 on C15 axial; S9 on C10 axial; C16 on C15 equatorial | 0.0
2: C3-C4-N5-N6 125°; N5-N6-C7-C8 146°; N6 on C7 axial; C11 on C10 equatorial; C14 on C15 axial; S9 on C10 axial; C16 on C15 equatorial | 1.2
3: C3-C4-N5-N6 -118°; N5-N6-C7-C8 178°; N6 on C7 axial; C11 on C10 equatorial; C14 on C15 axial; S9 on C10 axial; C16 on C15 equatorial | 1.7
4: C3-C4-N5-N6 -124°; N5-N6-C7-C8 124°; N6 on C7 axial; C11 on C10 equatorial; C14 on C15 axial; S9 on C10 axial; C16 on C15 equatorial | 1.7
5: C3-C4-N5-N6 -127°; N5-N6-C7-C8 116°; N6 on C7 axial; C11 on C10 equatorial; C14 on C15 axial; S9 on C10 axial; C16 on C15 equatorial | 1.9